Calculated bond lengths and angles (gas phase, atoms numbered as in the SMILES, hydrogens last):

C/C=C\[C@@H]1C[C@H]1OC(C)=O:

bond: length (Å)
C1-C2: 1.496
C2=C3: 1.336
C3-C4: 1.473
C4-C5: 1.521
C5-C6: 1.482
C6-O7: 1.412
O7-C8: 1.354
C8-C9: 1.499
C8=O10: 1.201
C6-C4: 1.499

angle: value (degrees)
C1-C2-C3: 126.8
C2-C3-C4: 126.7
C3-C4-C5: 119.5
C3-C4-C6: 118.9
C5-C4-C6: 58.8
C4-C5-C6: 59.9
C5-C6-O7: 115.0
C5-C6-C4: 61.4
O7-C6-C4: 117.8
C6-O7-C8: 114.6
O7-C8-C9: 110.8
O7-C8-O10: 123.4
C9-C8-O10: 125.8

FC(F)c1c2c(cc3c1CC3)CCCC2:

bond: length (Å)
F1-C2: 1.358
C2-F3: 1.367
C2-C4: 1.496
C4:C5: 1.412
C5:C6: 1.405
C6:C7: 1.406
C7:C8: 1.376
C8:C9: 1.388
C9-C10: 1.517
C10-C11: 1.573
C6-C12: 1.513
C12-C13: 1.520
C13-C14: 1.519
C14-C15: 1.522
C9:C4: 1.379
C15-C5: 1.516
C11-C8: 1.518

angle: value (degrees)
F1-C2-F3: 106.5
F1-C2-C4: 110.4
F3-C2-C4: 110.8
C2-C4-C5: 120.8
C2-C4-C9: 121.7
C5-C4-C9: 117.5
C4-C5-C6: 120.3
C4-C5-C15: 118.8
C6-C5-C15: 120.8
C5-C6-C7: 121.0
C5-C6-C12: 121.3
C7-C6-C12: 117.6
C6-C7-C8: 117.5
C7-C8-C9: 121.8

C=CCCC(=O)SCCl:

bond: length (Å)
C1=C2: 1.332
C2-C3: 1.497
C3-C4: 1.539
C4-C5: 1.506
C5=O6: 1.203
C5-S7: 1.794
S7-C8: 1.785
C8-Cl9: 1.781

angle: value (degrees)
C1-C2-C3: 123.7
C2-C3-C4: 112.9
C3-C4-C5: 110.7
C4-C5-O6: 124.8
C4-C5-S7: 112.6
O6-C5-S7: 122.6
C5-S7-C8: 98.4
S7-C8-Cl9: 113.3